A distorted molecule: calculated positions (bohr) and forces (hartree/bohr, ±0.00018); atoms in the order of the SMILES, hydrogens last

## C[Si](C)(C)C[C@H](C#N)c1ccc([N+](=O)[O-])cc1

Energy above the relaxed shape: 0.3286 hartree

atom  x (bohr)  y (bohr)  z (bohr)  Fx (hartree/bohr)  Fy (hartree/bohr)  Fz (hartree/bohr)
C1    -4.041    6.063     0.187     0.0642             -0.1327            -0.0240
Si2   -0.247    5.325     0.199     -0.0994            -0.0803            -0.0733
C3    1.338     7.075     2.455     0.0811             0.0339             -0.0681
C4    0.543     5.887     -3.190    0.0821             -0.0455            -0.0264
C5    0.060     1.282     0.754     0.0341             0.1606             0.0890
C6    -0.265    -0.247    -1.250    -0.0641            -0.0641            -0.1221
C7    -2.841    -0.002    -2.316    -0.0735            0.0013             -0.0477
N8    -4.765    -0.003    -3.496    0.0588             0.0025             0.0415
C9    -0.088    -2.951    -0.536    0.1017             -0.0242            -0.0288
C10   2.647     -3.894    -0.704    -0.0077            0.1523             -0.0274
C11   3.606     -5.828    0.271     -0.2111            -0.0745            0.0453
C12   1.348     -7.769    1.175     0.1851             0.0296             -0.0333
N13   2.152     -10.111   1.871     -0.0218            -0.1355            0.0957
O14   4.404     -10.763   2.091     -0.0391            0.0222             -0.0190
O15   0.216     -11.774   2.940     0.0754             0.0660             -0.0514
C16   -0.882    -7.166    1.420     -0.1551            0.1379             -0.0595
C17   -1.830    -4.565    0.141     0.0568             -0.0667            0.0506
H18   -5.151    4.847     -1.113    0.0135             0.0048             0.0067
H19   -4.560    5.686     1.974     -0.0286            -0.0016            0.0649
H20   -4.082    7.764     -0.392    -0.0130            0.1298             -0.0333
H21   0.880     6.489     4.127     -0.0337            -0.0231            0.1043
H22   1.145     9.086     2.103     0.0034             0.0013             0.0065
H23   3.354     6.411     2.266     -0.0123            0.0169             0.0002
H24   2.778     5.126     -3.544    -0.0479            0.0254             0.0163
H25   0.654     7.861     -3.600    -0.0022            0.0140             -0.0079
H26   -0.147    4.779     -4.878    -0.0137            0.0143             0.0265
H27   1.960     1.439     1.412     0.0163             -0.0141            0.0119
H28   -1.235    1.181     2.298     -0.0070            -0.0148            0.0102
H29   0.717     0.159     -3.077    0.0139             -0.0026            0.0217
H30   4.184     -2.391    -1.190    -0.0343            -0.0204            -0.0029
H31   5.105     -6.683    0.336     0.1728             -0.0736            0.0035
H32   -2.436    -8.157    1.910     -0.0346            -0.0425            0.0236
H33   -3.606    -3.862    0.289     -0.0601            0.0035             0.0068